Electron affinities of radicals, calculated (gas phase, 298.15 K, ±0.6 kcal/mol)

{"radical": "C=Cc1cc([NH])n[nH]1", "anion": "C=Cc1cc([NH-])n[nH]1", "electron_affinity_kcal_per_mol": 32.5}
{"radical": "CCN1CCC2(Cl)OCCC(O)C2([NH])C1", "anion": "CCN1CCC2(Cl)OCCC(O)C2([NH-])C1", "electron_affinity_kcal_per_mol": 44.0}
{"radical": "COC[CH]C(=O)NCc1ccc(C(F)(F)F)cc1", "anion": "COC[CH-]C(=O)NCc1ccc(C(F)(F)F)cc1", "electron_affinity_kcal_per_mol": 50.6}
{"radical": "[O]CN1CCC(F)C1", "anion": "[O-]CN1CCC(F)C1", "electron_affinity_kcal_per_mol": 52.2}
{"radical": "C=CC1=CC(N)=N[N]1", "anion": "C=Cc1cc(N)n[n-]1", "electron_affinity_kcal_per_mol": 53.6}
{"radical": "[CH2]C(=O)Oc1ccc2ccc(C(C)(C)C)cc2n1", "anion": "[CH2-]C(=O)Oc1ccc2ccc(C(C)(C)C)cc2n1", "electron_affinity_kcal_per_mol": 54.9}
{"radical": "CCN1CCC2(Cl)OCCC([O])C2(N)C1", "anion": "CCN1CCC2(Cl)OCCC([O-])C2(N)C1", "electron_affinity_kcal_per_mol": 59.2}
{"radical": "COCCC(=O)[N]Cc1ccc(C(F)(F)F)cc1", "anion": "COCCC(=O)[N-]Cc1ccc(C(F)(F)F)cc1", "electron_affinity_kcal_per_mol": 73.8}
{"radical": "[NH]C(=O)c1ccc2ccc(F)nc2c1", "anion": "[NH-]C(=O)c1ccc2ccc(F)nc2c1", "electron_affinity_kcal_per_mol": 76.2}
{"radical": "C1=C(Oc2ccccc2)[N]N=N1", "anion": "c1ccc(Oc2cnn[n-]2)cc1", "electron_affinity_kcal_per_mol": 77.0}